## Acidities, computed (isolated molecules, 298.15 K, ±2 kJ/mol)

### OCc1nc(C(F)(F)F)c[nH]1

ion formed                 atom  deprotonation enthalpy (kJ/mol)
OCc1nc(C(F)(F)F)c[n-]1     N     1380
[O-]Cc1nc(C(F)(F)F)c[nH]1  O     1472

### OCc1nc(C2CC2)c[nH]1

ion formed              atom  deprotonation enthalpy (kJ/mol)
OCc1nc(C2CC2)c[n-]1     N     1437
[O-]Cc1nc(C2CC2)c[nH]1  O     1508

### OCc1nc(Cc2ccccc2)c[nH]1

ion formed                  atom  deprotonation enthalpy (kJ/mol)
OCc1nc(Cc2ccccc2)c[n-]1     N     1423
[O-]Cc1nc(Cc2ccccc2)c[nH]1  O     1502

### OCc1nc(F)c[nH]1

ion formed          atom  deprotonation enthalpy (kJ/mol)
OCc1nc(F)c[n-]1     N     1408
[O-]Cc1nc(F)c[nH]1  O     1489

### OCc1nc(S)c[nH]1

ion formed          atom  deprotonation enthalpy (kJ/mol)
OCc1nc(S)c[n-]1     N     1402
OCc1nc([S-])c[nH]1  S     1436
[O-]Cc1nc(S)c[nH]1  O     1488

### OCc1ncc[nH]1

ion formed       atom  deprotonation enthalpy (kJ/mol)
OCc1ncc[n-]1     N     1432
[O-]Cc1ncc[nH]1  O     1509